Computed proton affinities (isolated molecules, 298.15 K, ±0.019 eV):

**C=CCC1CC1S**

{"ion_formed": "C=CCC1CC1[SH2+]", "atom": "S", "proton_affinity_ev": 8.395}

**CC#CC1CC1N**

{"ion_formed": "CC#CC1CC1[NH3+]", "atom": "N", "proton_affinity_ev": 9.548}

**CC(=O)C1CC1Oc1ccccc1**

{"ion_formed": "CC(=[OH+])C1CC1Oc1ccccc1", "atom": "O", "proton_affinity_ev": 9.087}

**CC(=O)C1CC1S**

{"ion_formed": "CC(=[OH+])C1CC1S", "atom": "O", "proton_affinity_ev": 8.887}
{"ion_formed": "CC(=O)C1CC1[SH2+]", "atom": "S", "proton_affinity_ev": 8.101}

**CC(=O)C1CC1c1ccccc1**

{"ion_formed": "CC(=[OH+])C1CC1c1ccccc1", "atom": "O", "proton_affinity_ev": 9.086}